# Electron affinities of radicals, computed (gas phase, 298.15 K, ±0.6 kcal/mol)

radical: anion; electron affinity (kcal/mol)
[CH2]S(=O)(=O)CC=CC(=O)CC(=O)O: [CH2-]S(=O)(=O)CC=CC(=O)CC(=O)O; 69.7
CS(=O)(=O)CC=CC(=O)[CH]C(=O)O: CS(=O)(=O)CC=CC(=O)[CH-]C(=O)O; 80.6
CS(=O)(=O)[CH]C=CC(=O)CC(=O)O: CS(=O)(=O)[CH-]C=CC(=O)CC(=O)O; 83.7
CS(=O)(=O)CC=CC(=O)CC([O])=O: CS(=O)(=O)CC=CC(=O)CC(=O)[O-]; 101.3